Geometry, calculated (isolated molecules, Å, at the energy minimum)

c1snnc1CCc1onc2c1[C@H]1CCCC[C@@H]1N2, C13H16N4OS:

35
C13H16N4OS
H 0.476 1.601 1.284
H 3.811 -0.306 1.236
S -1.015 2.237 -2.528
C 1.175 0.775 1.149
H 1.270 -3.335 -0.782
N -0.911 2.948 -1.007
H -2.288 0.659 1.868
N 0.884 -2.403 -0.781
C -0.614 -1.007 0.314
O -2.445 -2.244 0.343
H 1.866 -1.765 0.980
H 3.654 -1.696 -0.774
C 1.649 -1.383 -0.029
H -4.143 0.075 -0.488
H -2.717 0.480 -2.708
C -2.849 -0.034 1.242
C -1.911 -1.039 0.680
N -1.771 2.439 -0.197
C 2.937 -0.885 -0.639
C -2.557 1.460 -0.743
N -1.454 -3.052 -0.285
H 1.308 0.287 2.118
C 3.512 0.180 0.303
C 0.646 -0.223 0.138
C -0.407 -2.277 -0.284
H -3.593 -0.532 1.863
H 4.417 0.608 -0.130
H 2.323 1.880 -0.284
H -4.226 1.484 0.569
C 2.516 1.300 0.623
H 2.960 1.987 1.344
H 2.729 -0.460 -1.624
H 0.583 0.285 -0.834
C -2.264 1.208 -2.058
C -3.550 0.754 0.123

Rotational constants (GHz): 0.441, 0.344, 0.243

c1snnc1COc1cc(/N=N/[C@H]2C[C@H]3CCC[C@H]32)nnn1, C13H15N7OS:

37
C13H15N7OS
C -5.226 -0.562 2.508
H 3.231 -1.970 -0.084
O -2.532 1.348 1.868
C -0.657 0.063 1.330
S -6.580 -0.998 1.613
H -3.965 2.577 2.540
N 1.278 -1.448 1.030
H -3.517 1.290 3.693
C -1.806 0.254 2.092
H 3.727 1.176 -3.844
H 1.767 2.274 -2.889
C 2.561 -1.703 -2.194
H 4.480 0.014 -0.624
H -4.737 -1.196 3.228
N 1.414 -0.940 -0.099
H 2.414 0.114 -4.352
N -0.355 -1.938 2.599
H 3.580 2.094 -1.280
C -4.865 0.707 2.137
N -6.627 0.475 0.793
H -0.342 0.753 0.564
N -5.676 1.248 1.176
H 1.088 0.733 -2.375
C 0.038 -1.076 1.643
N -2.186 -0.607 3.028
H 4.501 -0.950 -2.982
N -1.454 -1.697 3.258
C 3.545 -0.585 -2.616
H 2.205 1.519 -0.344
C 2.820 1.313 -1.220
C 2.682 -1.272 -0.716
C 2.021 1.279 -2.525
C 2.938 0.513 -3.483
C -3.729 1.524 2.655
H 2.877 -2.724 -2.391
C 3.530 -0.041 -1.151
H 1.555 -1.561 -2.587

Rotational constants (GHz): 0.529, 0.102, 0.096

c1snnc1COc1cc(/N=N/[C@H]2C[C@@H]3CCC[C@H]32)nnn1, C13H15N7OS:

37
C13H15N7OS
C -0.253 1.062 3.283
C 0.305 -1.148 -5.228
C 1.036 3.035 3.314
C 1.202 0.679 3.175
S 1.798 -3.062 -5.714
C -0.627 -0.399 2.895
N -0.603 -0.580 1.457
N -2.200 -2.728 -2.097
H -0.610 0.510 -0.881
H -0.490 1.121 4.351
H 1.801 1.762 4.946
C -1.568 -1.358 -0.384
H -1.522 -0.846 3.324
C -0.799 -0.215 -4.863
C -1.191 -0.719 -2.578
H 1.463 0.698 2.114
H 1.309 -1.592 3.013
H 0.672 -0.969 4.560
N -1.586 -1.220 1.039
N -2.138 -2.497 -0.815
C 0.282 -2.520 -5.229
N -1.742 -1.853 -2.992
H -0.539 -3.159 -4.954
H 2.951 1.956 3.620
N 1.509 -0.621 -5.610
C -1.065 -0.404 -1.228
C 1.897 1.835 3.862
C 0.775 -0.776 3.494
O -0.741 0.162 -3.471
H -1.162 3.055 2.981
C -0.296 2.458 2.700
N 2.401 -1.498 -5.898
H 0.809 3.735 4.116
H -0.666 0.723 -5.392
H -0.234 2.431 1.612
H -1.771 -0.645 -5.083
H 1.591 3.586 2.558

Rotational constants (GHz): 0.472, 0.104, 0.096

c1snnc1CS[C@]12CCC[C@]13CCC[C@H]3CC2, C14H20N2S2:

38
C14H20N2S2
H 3.129 2.499 -0.714
C 1.888 1.555 -2.281
H -0.534 -2.176 -1.794
C 1.700 1.082 0.163
C -0.835 -1.448 0.216
S -2.799 -2.192 4.288
C -1.644 0.282 -1.484
H 1.968 2.513 -2.792
C -0.649 0.616 -2.616
H -0.686 1.552 3.223
C 0.654 0.310 -0.633
H -0.303 -0.287 -3.122
H -2.304 1.139 -1.331
H -1.849 -1.844 0.273
H 0.371 -3.087 -0.593
C 0.471 1.254 -1.819
H 0.379 0.435 2.390
C -0.666 0.668 2.583
S -1.486 1.173 1.053
H -3.463 -0.245 2.945
H -1.093 1.270 -3.365
C 0.031 -2.089 -0.865
C -1.305 -0.489 3.285
C 2.693 1.529 -0.946
H 1.991 -1.366 -0.330
H 3.517 0.820 -1.018
N -0.504 -1.393 3.928
H 2.253 0.789 -2.967
H 1.618 -1.122 -2.026
H 1.238 1.952 0.633
H 2.196 0.493 0.936
C 1.191 -1.097 -1.023
H 0.064 2.180 -1.389
C -2.640 -0.783 3.383
H -2.281 -0.573 -1.705
N -1.141 -2.352 4.506
H -0.360 -1.594 1.188
C -0.808 0.027 -0.178

Rotational constants (GHz): 0.786, 0.205, 0.202

c1snnc1CS[C@]12CCC[C@]13CCC[C@@H]3CC2, C14H20N2S2:

38
C14H20N2S2
C -0.934 1.936 -1.338
C -0.035 -1.573 -0.019
H -1.143 3.042 1.104
C 3.176 -1.660 0.011
C 0.286 -0.048 -0.047
H -1.293 -0.638 -2.281
C 0.500 0.537 1.352
H -1.981 3.847 -1.069
H 0.009 2.437 -1.111
C -1.758 -0.500 -1.301
C -2.010 2.522 0.686
C 3.109 -0.193 -0.251
S 1.653 0.350 -1.188
C -0.910 0.554 1.940
C -2.083 2.793 -0.811
C 3.436 -2.660 -0.890
H -0.964 1.771 -2.416
N 2.919 -2.124 1.271
H 0.883 1.557 1.261
S 3.325 -4.132 -0.085
N 2.958 -3.406 1.385
H -1.695 -2.665 -0.943
C -1.507 -1.724 -0.428
H -2.816 -0.283 -1.457
H -2.767 0.512 0.801
H -2.157 -1.696 0.448
H -0.995 1.213 2.804
H 1.206 -0.044 1.945
H 0.177 -2.002 0.960
H 3.950 0.125 -0.867
H -3.037 2.441 -1.209
H 3.650 -2.563 -1.941
H 3.162 0.340 0.695
H -1.185 -0.451 2.266
H -2.889 2.848 1.241
H 0.594 -2.088 -0.743
C -1.041 0.620 -0.550
C -1.794 1.006 0.773

Rotational constants (GHz): 0.819, 0.215, 0.208